Tautomers, computed (gas phase, 298.15 K, ±0.016 to 0.04 eV)

| tautomer A | tautomer B | ΔH (A to B) (eV) | ΔG (A to B) (eV) | B at equilibrium (%) |
| --- | --- | --- | --- | --- |
| CC(C)(C)C1CC(CN)OC1=O | CC(C)(C)C1=C(O)OC(CN)C1 | 1.114 | 1.085 | <1 |
| NS(=O)(=O)C(=CNC(=O)Nc1cnccn1)c1c[nH]nn1 | NS(=O)(=O)C(=CNC(=O)Nc1cnccn1)c1cn[nH]n1 | -0.008 | -0.033 | 79 |
| NS(=O)(=O)C(=CNC(=O)Nc1cnccn1)c1c[nH]nn1 | NS(=O)(=O)C(=CNC(=O)Nc1cnccn1)c1cnn[nH]1 | 0.164 | 0.146 | <1 |
| NS(=O)(=O)C(=CNC(=O)Nc1cnccn1)c1c[nH]nn1 | NS(=O)(=O)C(C=NC(=O)Nc1cnccn1)=C1C=NNN1 | 1.016 | 1.007 | <1 |
| CCc1cccc(NCC=O)c1 | CCc1cccc(NC=CO)c1 | 0.271 | 0.228 | <1 |
| CCc1cccc(NCC=O)c1 | CCc1cccc(N=CCO)c1 | 0.170 | 0.173 | <1 |
| CC(=O)NCC=C=O | CC(=O)NCC#CO | 1.368 | 1.324 | <1 |
| CC(=O)NCC=C=O | CC(O)=NCC=C=O | 0.580 | 0.602 | <1 |
| CC(=O)NCC=C=O | C=C(O)NCC=C=O | 1.059 | 1.104 | <1 |
| CC(=O)NCC=C=O | CC(O)=NCC#CO | 1.932 | 1.908 | <1 |